**Tautomers (computed, gas phase, 298.15 K, ±0.5 kcal/mol)**

tautomer A: tautomer B | ΔH (A to B) (kcal/mol) | ΔG (A to B) (kcal/mol) | B at equilibrium (%)
O=CN1CC(C2CC2)C=C1O: O=CN1CC(C2CC2)CC1=O | -20.0 | -20.8 | >99
C=CC(CC)OC(O)=CSC: C=CC(CC)OC(=O)CSC | -20.8 | -21.0 | >99